Bonds broken and formed, calculated (gas phase, 298.15 K, bond dissociation enthalpies in kJ/mol, ±3 kJ/mol)

Cc1ccc2ccc(C=O)cc2n1 + CCl (chloromethane) -> Cc1ccc2ccc(C)nc2c1 + O=CCl; broken C-C in Cc1ccc2ccc(C=O)cc2n1 416.1, C-Cl in CCl (chloromethane) 349.7; formed C-C in Cc1ccc2ccc(C)nc2c1 433.3, C-Cl in O=CCl 347.1; ΔH 765.8 - 780.4 = -14.6 kJ/mol